Calculated geometry (gas phase, Å, at the energy minimum)

CC(=O)Oc1ccnc(N(C)C)n1, C8H11N3O2

24
CC(=O)Oc1ccnc(N(C)C)n1
H 0.977 2.496 3.497
H -1.836 -3.723 -1.264
H -2.005 -3.052 0.892
C 1.698 0.975 -1.255
H -2.544 -1.376 0.680
H 2.402 1.771 -1.426
H 1.695 0.165 -3.245
C 1.103 0.768 -0.023
O -0.466 2.723 0.820
H -1.030 -1.713 1.526
H 2.029 3.541 2.554
C -1.670 -2.033 0.713
H -0.775 -2.891 -2.417
C 1.003 3.203 2.670
N 0.241 -0.183 0.241
H -2.377 -2.236 -2.062
C -1.513 -2.754 -1.636
N 0.418 -0.889 -2.039
N -0.935 -2.010 -0.536
C 0.544 2.511 1.424
C -0.071 -0.993 -0.791
H 0.345 4.039 2.877
C 1.298 0.087 -2.241
O 1.467 1.576 1.040

Rotational constants (GHz): 1.514, 0.509, 0.415

CC(C)/C(=N/c1cocn1)c1ccccc1, C13H14N2O

30
CC(C)/C(=N/c1cocn1)c1ccccc1
H 0.122 -0.925 -4.520
C -0.742 2.262 2.348
C 0.788 -2.535 2.208
C 0.976 -0.620 -1.255
H -1.875 0.281 -3.695
H 1.770 -0.877 -0.566
H 1.953 -1.489 -2.952
C -0.147 0.061 -0.784
C 0.011 -1.692 1.485
C -0.410 -3.659 0.834
H -2.040 0.922 -1.322
O 0.539 -3.811 1.780
H 1.510 -2.405 2.989
H 1.159 2.464 -0.551
H -1.646 1.738 2.654
C -1.163 0.397 -1.677
C -0.222 0.468 0.647
C -1.072 0.033 -3.015
N -0.078 -0.313 1.651
N -0.769 -2.443 0.606
C 0.899 2.674 0.486
H 0.778 3.750 0.600
C -0.383 1.950 0.906
H 1.728 2.355 1.119
H -1.188 2.297 0.251
C 0.048 -0.648 -3.478
H -0.780 -4.555 0.369
H 0.059 1.954 3.017
C 1.076 -0.967 -2.596
H -0.901 3.334 2.465

Rotational constants (GHz): 0.621, 0.506, 0.322

CC(C)/C(=N\c1cocn1)c1ccccc1, C13H14N2O

30
CC(C)/C(=N\c1cocn1)c1ccccc1
C 0.976 0.274 2.222
H -0.243 0.572 -2.692
C -1.094 0.795 -2.054
H -0.244 3.928 2.080
C 0.735 2.431 3.267
C -1.154 -0.178 -0.874
H 0.893 3.086 4.112
H 2.660 -3.446 -0.456
H -0.615 2.445 0.167
O 1.834 -3.770 -2.350
C 0.137 -0.200 -0.073
C -2.387 0.062 -0.003
H -2.401 -0.608 0.857
C 0.953 -3.043 -3.068
C 0.320 0.733 1.076
H 0.698 -3.415 -4.044
N 0.521 -1.976 -2.490
C 1.173 -1.972 -1.249
H 1.327 -0.748 2.241
N 1.111 -1.020 -0.248
C 1.979 -3.064 -1.192
H -3.283 -0.127 -0.593
H -1.027 1.831 -1.727
H -2.441 1.082 0.371
C -0.122 2.057 1.045
C 1.175 1.112 3.310
H 1.676 0.737 4.191
H -1.247 -1.174 -1.303
C 0.092 2.902 2.128
H -2.001 0.695 -2.650

Rotational constants (GHz): 1.069, 0.312, 0.259

C[C@@H]1CCC[C@@H](C)O1, C7H14O

22
C[C@@H]1CCC[C@@H](C)O1
C 0.007 -0.363 -2.230
H 1.994 -1.177 2.322
O -0.395 -1.195 0.033
H 0.323 -1.748 2.467
H -1.734 1.542 -1.391
H -0.471 0.587 2.046
H -1.821 -0.991 -1.339
C 0.296 0.759 1.286
C 0.702 -0.588 0.708
C -0.938 -0.426 -1.039
H 0.317 -1.369 -2.508
C -0.252 1.666 0.191
H 0.898 0.227 -2.026
C 1.141 -1.569 1.769
H 1.524 -0.433 -0.002
C -1.379 0.949 -0.545
H -0.503 0.090 -3.081
H 1.421 -2.518 1.317
H -2.220 0.814 0.138
H 0.550 1.922 -0.505
H -0.614 2.604 0.611
H 1.156 1.216 1.779

Rotational constants (GHz): 2.903, 1.863, 1.379

C[C@@H]1CCC[C@H](C)O1, C7H14O

22
C[C@@H]1CCC[C@H](C)O1
C -0.652 -2.496 0.629
H -1.697 -2.395 0.341
C 0.566 0.816 -2.464
H -0.465 1.986 1.943
H -0.987 1.797 -0.470
C 0.045 1.235 1.339
C -0.605 -0.132 1.514
H 1.079 1.189 1.696
H 1.090 -1.259 0.845
H -0.508 -0.480 2.544
H 1.013 0.005 -3.036
H -0.171 -3.192 -0.055
H 1.091 1.742 -2.697
C 0.028 -1.149 0.577
C 0.643 0.524 -0.984
H -0.606 -2.906 1.638
H -0.475 0.919 -2.766
O -0.046 -0.702 -0.771
H 0.595 2.555 -0.290
H -1.672 -0.071 1.283
C 0.039 1.629 -0.132
H 1.693 0.385 -0.687

Rotational constants (GHz): 2.927, 1.810, 1.210

CO[P@@](=O)(O)OCc1ccc(Cl)cc1, C8H10ClO4P

24
CO[P@@](=O)(O)OCc1ccc(Cl)cc1
C -0.176 -0.993 -3.185
H 0.269 3.065 0.525
O 1.811 1.010 1.686
H 1.373 0.770 4.230
O 0.520 0.553 3.844
C 0.005 -1.238 -0.428
C 0.837 -0.328 -2.505
H 1.701 0.064 -0.579
H -1.245 3.698 1.220
H 1.119 -1.471 1.387
H 1.546 0.275 -3.054
P 0.493 0.913 2.308
O -0.398 2.200 2.292
C 0.087 -1.346 1.064
H -1.238 2.121 0.395
C -1.002 -1.895 -1.129
H -0.510 -2.178 1.429
Cl -0.287 -0.842 -4.906
C -1.100 -1.779 -2.511
C -0.665 2.805 1.017
H -1.878 -2.287 -3.060
H -1.720 -2.502 -0.594
C 0.925 -0.454 -1.126
O -0.468 -0.160 1.679

Rotational constants (GHz): 1.330, 0.241, 0.227